Bond lengths and angles, calculated (isolated molecules, atoms numbered as in the SMILES, hydrogens last)

O=C(O)CC=C=CCCc1ccccc1

bond,length (Å)
O1=C2,1.203
C2-O3,1.349
C2-C4,1.505
C4-C5,1.500
C5=C6,1.308
C6=C7,1.308
C7-C8,1.506
C8-C9,1.525
C9-C10,1.509
C10:C11,1.394
C11:C12,1.392
C12:C13,1.390
C13:C14,1.391
C14:C15,1.390
C15:C10,1.396

angle,value (degrees)
O1-C2-O3,122.5
O1-C2-C4,126.4
O3-C2-C4,111.1
C2-C4-C5,112.5
C4-C5-C6,122.8
C5-C6-C7,178.6
C6-C7-C8,125.0
C7-C8-C9,114.5
C8-C9-C10,114.4
C9-C10-C11,120.4
C9-C10-C15,121.3
C11-C10-C15,118.3
C10-C11-C12,121.0
C11-C12-C13,120.2

O=C(CO)C(=O)C(F)(F)F

bond,length (Å)
O1=C2,1.207
C2-C3,1.503
C3-O4,1.395
C2-C5,1.529
C5=O6,1.200
C5-C7,1.545
C7-F8,1.321
C7-F9,1.330
C7-F10,1.330

angle,value (degrees)
O1-C2-C3,122.6
O1-C2-C5,121.1
C3-C2-C5,116.3
C2-C3-O4,111.1
C2-C5-O6,121.7
C2-C5-C7,117.1
O6-C5-C7,121.3
C5-C7-F8,110.3
C5-C7-F9,110.1
C5-C7-F10,110.1
F8-C7-F9,108.6
F8-C7-F10,108.6
F9-C7-F10,108.9

CN(CS)c1c[nH]c(C(=O)Nc2cc(C(F)F)ccc2C(F)F)c1

bond,length (Å)
C1-N2,1.447
N2-C3,1.434
C3-S4,1.844
N2-C5,1.401
C5:C6,1.387
C6:N7,1.364
N7:C8,1.358
C8-C9,1.465
C9=O10,1.222
C9-N11,1.370
N11-C12,1.394
C12:C13,1.398
C13:C14,1.387
C14-C15,1.497
C15-F16,1.361
C15-F17,1.360
C14:C18,1.390
C18:C19,1.385
C19:C20,1.391
C20-C21,1.493
C21-F22,1.367
C21-F23,1.367
C8:C24,1.384
C24:C5,1.418
C20:C12,1.405

angle,value (degrees)
C1-N2-C3,114.1
C1-N2-C5,114.5
C3-N2-C5,115.5
N2-C3-S4,116.6
N2-C5-C6,126.6
N2-C5-C24,126.3
C6-C5-C24,107.1
C5-C6-N7,107.7
C6-N7-C8,110.0
N7-C8-C9,117.9
N7-C8-C24,108.1
C9-C8-C24,134.0
C8-C9-O10,121.1
C8-C9-N11,114.0

NNCc1snc2c1COC[C@H]2NC(=O)c1nonc1NN

bond,length (Å)
N1-N2,1.429
N2-C3,1.457
C3-C4,1.503
C4:S5,1.712
S5:N6,1.645
N6:C7,1.318
C7:C8,1.418
C8-C9,1.503
C9-O10,1.417
O10-C11,1.413
C11-C12,1.531
C12-N13,1.447
N13-C14,1.345
C14=O15,1.225
C14-C16,1.479
C16:N17,1.301
N17:O18,1.351
O18:N19,1.393
N19:C20,1.310
C20-N21,1.356
N21-N22,1.407
C8:C4,1.372
C20:C16,1.430
C12-C7,1.499

angle,value (degrees)
N1-N2-C3,109.8
N2-C3-C4,114.4
C3-C4-S5,122.9
C3-C4-C8,128.9
S5-C4-C8,108.1
C4-S5-N6,96.1
S5-N6-C7,108.5
N6-C7-C8,117.1
N6-C7-C12,122.0
C8-C7-C12,121.0
C7-C8-C9,120.7
C7-C8-C4,110.3
C9-C8-C4,129.0
C8-C9-O10,110.7

CN(/C=C/CC(=O)O)Cc1cccs1

bond,length (Å)
C1-N2,1.447
N2-C3,1.385
C3=C4,1.340
C4-C5,1.505
C5-C6,1.507
C6=O7,1.204
C6-O8,1.349
N2-C9,1.459
C9-C10,1.505
C10:C11,1.370
C11:C12,1.421
C12:C13,1.366
C13:S14,1.710
S14:C10,1.719

angle,value (degrees)
C1-N2-C3,116.2
C1-N2-C9,114.3
C3-N2-C9,114.1
N2-C3-C4,127.4
C3-C4-C5,120.7
C4-C5-C6,108.6
C5-C6-O7,125.2
C5-C6-O8,112.3
O7-C6-O8,122.5
N2-C9-C10,113.6
C9-C10-C11,128.4
C9-C10-S14,120.7
C11-C10-S14,110.8
C10-C11-C12,112.7

FC(F)(F)c1ccc([C@H]2CCC=C2Cl)cc1

bond,length (Å)
F1-C2,1.337
C2-F3,1.338
C2-F4,1.343
C2-C5,1.498
C5:C6,1.392
C6:C7,1.386
C7:C8,1.396
C8-C9,1.505
C9-C10,1.547
C10-C11,1.540
C11-C12,1.504
C12=C13,1.332
C13-Cl14,1.720
C8:C15,1.392
C15:C16,1.390
C16:C5,1.389
C13-C9,1.509

angle,value (degrees)
F1-C2-F3,107.4
F1-C2-F4,106.7
F1-C2-C5,112.0
F3-C2-F4,106.7
F3-C2-C5,112.0
F4-C2-C5,111.7
C2-C5-C6,119.9
C2-C5-C16,119.8
C6-C5-C16,120.3
C5-C6-C7,119.6
C6-C7-C8,120.8
C7-C8-C9,120.3
C7-C8-C15,118.9
C9-C8-C15,120.9